# Isomers (calculated, gas phase, 298.15 K, ±1.2 kJ/mol)

## C4H6BNO5

{"isomer": "O=CCC(=O)O/N=C/B(O)O", "relative_enthalpy_kj_per_mol": 0.0}
{"isomer": "O=CCC(=O)O/N=C\\B(O)O", "relative_enthalpy_kj_per_mol": 2.8}

## C4H8BrNO2

{"isomer": "NC(=O)C[C@@H](O)CBr", "relative_enthalpy_kj_per_mol": 0.0}
{"isomer": "O=C(CBr)NCCO", "relative_enthalpy_kj_per_mol": 44.4}
{"isomer": "O=[N+]([O-])CCCCBr", "relative_enthalpy_kj_per_mol": 307.1}